## Conformers, calculated (gas phase, atoms numbered as in the SMILES, hydrogens last, ±0.1 kcal/mol)

### C[C@H](N)Br

conformer,shape,relative energy (kcal/mol)
1,C1-C2-N3-H9 -179°,0.00
2,C1-C2-N3-H9 50°,5.01

### C[C@H](N)C#N

conformer,shape,relative energy (kcal/mol)
1,C1-C2-N3-H10 -62°,0.00
2,C1-C2-N3-H10 -180°,1.57
3,C1-C2-N3-H10 58°,1.89

### C[C@H](N)C1CC1

conformer,shape,relative energy (kcal/mol)
1,C1-C2-N3-H11 62°; C1-C2-C4-C5 -85°,0.00
2,C1-C2-N3-H11 -174°; C1-C2-C4-C5 -157°,0.32
3,C1-C2-N3-H11 46°; C1-C2-C4-C5 77°,1.05
4,C1-C2-N3-H11 -64°; C1-C2-C4-C5 -86°,1.45
5,C1-C2-N3-H11 -61°; C1-C2-C4-C5 82°,1.50

### C[C@H](N)[C@H]1CO1

conformer,shape,relative energy (kcal/mol)
1,C1-C2-N3-H11 -178°; C1-C2-C4-C5 92°,0.00
2,C1-C2-N3-H11 -51°; C1-C2-C4-C5 93°,0.57
3,C1-C2-N3-H11 172°; C1-C2-C4-C5 -145°,0.80
4,C1-C2-N3-H11 -62°; C1-C2-C4-C5 -17°,1.43
5,C1-C2-N3-H11 61°; C1-C2-C4-C5 -139°,1.87